Computed electron affinities of radicals (isolated molecules, 298.15 K, ±2 kJ/mol)

radical,anion,electron affinity (kJ/mol)
CSC1[CH]C(=O)N(SC)CC1,CSC1[CH-]C(=O)N(SC)CC1,194.5
CSC1[CH]C(=O)N([N+](=O)[O-])CC1,CSC1[CH-]C(=O)N([N+](=O)[O-])CC1,250.5